Conformers, computed (isolated molecules, atoms numbered as in the SMILES, hydrogens last, from a machine-learned potential, ±0.4 kJ/mol)

O=P(O)(O)c1ncccc1F

conformer  shape                                                                                     ΔE (kJ/mol)
1          O1-P2-O3-H12 115°; O1-P2-O4-H13 -13°; O1-P2-C5-N6 -118°; hydrogen bond O3-H···N6 2.00 Å   0.00
2          O1-P2-O3-H12 -152°; O1-P2-O4-H13 -111°; O1-P2-C5-N6 118°; hydrogen bond O4-H···N6 2.00 Å  9.98
3          O1-P2-O3-H12 -173°; O1-P2-O4-H13 6°; O1-P2-C5-N6 13°                                      22.74

O=S(=O)(O)Oc1ncccc1Cl

conformer  shape                                                                                ΔE (kJ/mol)
1          O1-S2-O4-H13 -60°; O1-S2-O5-C6 52°; S2-O5-C6-N7 34°; hydrogen bond O4-H···N7 1.82 Å  0.00
2          O1-S2-O4-H13 -162°; O1-S2-O5-C6 69°; S2-O5-C6-N7 -1°                                 26.88
3          O1-S2-O4-H13 -42°; O1-S2-O5-C6 177°; S2-O5-C6-N7 80°                                 27.84

O=[N+]([O-])Nc1ncccc1Cl

conformer  shape                                ΔE (kJ/mol)
1          O1-N2-N4-C5 159°; N2-N4-C5-N6 -107°  0.00
2          O1-N2-N4-C5 -19°; N2-N4-C5-N6 71°    9.85

O=[N+]([O-])c1ccc(-c2ncccc2[SiH3])cc1

conformer  shape                               ΔE (kJ/mol)
1          O1-N2-C4-C5 179°; C6-C7-C8-N9 137°  0.00
2          O1-N2-C4-C5 0°; C6-C7-C8-N9 91°     7.67